## Reaction enthalpies from bond strengths (computed, gas phase, 298.15 K, bond dissociation enthalpies in kJ/mol, ±2 kJ/mol)

COC(=O)C(C)(O)O + hydrogen peroxide, OO → COC(=O)O + CC(O)(O)O; broken C-C in COC(=O)C(C)(O)O 369.7, O-O in hydrogen peroxide, OO 209.5; formed C-O in COC(=O)O 468.3, C-O in CC(O)(O)O 432.4; ΔH 579.2 - 900.7 = -321.5 kJ/mol